# Conformers, calculated (gas phase, atoms numbered as in the SMILES, hydrogens last, machine-learned potential, ±0.004 eV)

## CCBCBr

| conformer | shape | energy above the lowest (eV) |
| --- | --- | --- |
| 1 | C1-C2-B3-C4 7°; C2-B3-C4-Br5 -94° | 0.000 |
| 2 | C1-C2-B3-C4 144°; C2-B3-C4-Br5 -94° | 0.007 |
| 3 | C1-C2-B3-C4 -180°; C2-B3-C4-Br5 0° | 0.094 |
| 4 | C1-C2-B3-C4 0°; C2-B3-C4-Br5 -180° | 0.145 |

## NN[C@]12CCCCC[C@H]1CCC[C@@H](Br)O2

| conformer | shape | energy above the lowest (eV) |
| --- | --- | --- |
| 1 | H16-N1-N2-C3 -32°; N1-N2-C3-C4 -63° | 0.000 |
| 2 | H16-N1-N2-C3 162°; N1-N2-C3-C4 -57° | 0.056 |
| 3 | H16-N1-N2-C3 -82°; N1-N2-C3-C4 -61° | 0.172 |
| 4 | H16-N1-N2-C3 -88°; N1-N2-C3-C4 64° | 0.272 |
| 5 | H16-N1-N2-C3 145°; N1-N2-C3-C4 93° | 0.281 |